**Computed conformers (gas phase, atoms numbered as in the SMILES, hydrogens last, ±0.004 eV)**

CN(C)[C@@H]1CCC[C@H]1Cc1ccccc1:

| conformer | shape | ΔE (eV) |
| --- | --- | --- |
| 1 | C1-N2-C4-C5 61°; C7-C8-C9-C10 61°; C8-C9-C10-C11 86° | 0.000 |
| 2 | C1-N2-C4-C5 -66°; C7-C8-C9-C10 -65°; C8-C9-C10-C11 99° | 0.022 |
| 3 | C1-N2-C4-C5 -164°; C7-C8-C9-C10 -177°; C8-C9-C10-C11 73° | 0.027 |
| 4 | C1-N2-C4-C5 65°; C7-C8-C9-C10 -160°; C8-C9-C10-C11 78° | 0.063 |

CC(=O)CCC(=O)OC(=O)CC(=O)O:

| conformer | shape | ΔE (eV) |
| --- | --- | --- |
| 1 | C1-C2-C4-C5 168°; C2-C4-C5-C6 -67°; C4-C5-C6-O7 -27°; C5-C6-O8-C9 25°; C6-O8-C9-O10 31° | 0.000 |
| 2 | C1-C2-C4-C5 177°; C2-C4-C5-C6 60°; C4-C5-C6-O7 35°; C5-C6-O8-C9 163°; C6-O8-C9-O10 145° | 0.005 |
| 3 | C1-C2-C4-C5 -70°; C2-C4-C5-C6 -74°; C4-C5-C6-O7 -26°; C5-C6-O8-C9 -154°; C6-O8-C9-O10 -156°; hydrogen bond O14-H···O3 2.12 Å | 0.008 |
| 4 | C1-C2-C4-C5 -176°; C2-C4-C5-C6 -55°; C4-C5-C6-O7 150°; C5-C6-O8-C9 164°; C6-O8-C9-O10 150° | 0.014 |
| 5 | C1-C2-C4-C5 164°; C2-C4-C5-C6 -67°; C4-C5-C6-O7 -10°; C5-C6-O8-C9 144°; C6-O8-C9-O10 -17° | 0.032 |

COc1ccc(CO[SiH2]OC(C)=O)cc1:

| conformer | shape | ΔE (eV) |
| --- | --- | --- |
| 1 | C1-O2-C3-C4 0°; C5-C6-C7-O8 110°; C6-C7-O8-Si9 -120°; C7-O8-Si9-O10 83°; O8-Si9-O10-C11 -71° | 0.000 |
| 2 | C1-O2-C3-C4 1°; C5-C6-C7-O8 -47°; C6-C7-O8-Si9 -80°; C7-O8-Si9-O10 59°; O8-Si9-O10-C11 64° | 0.001 |
| 3 | C1-O2-C3-C4 179°; C5-C6-C7-O8 49°; C6-C7-O8-Si9 78°; C7-O8-Si9-O10 -61°; O8-Si9-O10-C11 -64° | 0.005 |
| 4 | C1-O2-C3-C4 0°; C5-C6-C7-O8 -20°; C6-C7-O8-Si9 -138°; C7-O8-Si9-O10 -88°; O8-Si9-O10-C11 65° | 0.038 |
| 5 | C1-O2-C3-C4 179°; C5-C6-C7-O8 61°; C6-C7-O8-Si9 178°; C7-O8-Si9-O10 90°; O8-Si9-O10-C11 -68° | 0.060 |

CC(C)(C)[C@@H](Cc1ccccn1)CC1CCCCC1:

| conformer | shape | ΔE (eV) |
| --- | --- | --- |
| 1 | C1-C2-C5-C6 -55°; C2-C5-C6-C7 -140°; C5-C6-C7-C8 61°; C2-C5-C13-C14 178°; C5-C13-C14-C15 -63°; C13 on C14 equatorial | 0.000 |
| 2 | C1-C2-C5-C6 49°; C2-C5-C6-C7 -92°; C5-C6-C7-C8 133°; C2-C5-C13-C14 157°; C5-C13-C14-C15 -70°; C13 on C14 equatorial | 0.013 |
| 3 | C1-C2-C5-C6 167°; C2-C5-C6-C7 -91°; C5-C6-C7-C8 136°; C2-C5-C13-C14 159°; C5-C13-C14-C15 -66°; C13 on C14 equatorial | 0.016 |
| 4 | C1-C2-C5-C6 168°; C2-C5-C6-C7 -86°; C5-C6-C7-C8 138°; C2-C5-C13-C14 139°; C5-C13-C14-C15 57°; C13 on C14 equatorial | 0.083 |
| 5 | C1-C2-C5-C6 -178°; C2-C5-C6-C7 -68°; C5-C6-C7-C8 127°; C2-C5-C13-C14 108°; C5-C13-C14-C15 -169°; C13 on C14 equatorial | 0.099 |

O[C@@H]1CC[C@H]1O:

| conformer | shape | ΔE (eV) |
| --- | --- | --- |
| 1 | H7-O1-C2-C3 -177°; C4-C5-O6-H14 -81° | 0.000 |
| 2 | H7-O1-C2-C3 56°; C4-C5-O6-H14 57° | 0.025 |
| 3 | H7-O1-C2-C3 -91°; C4-C5-O6-H14 -92° | 0.037 |
| 4 | H7-O1-C2-C3 -80°; C4-C5-O6-H14 52° | 0.040 |
| 5 | H7-O1-C2-C3 -65°; C4-C5-O6-H14 170° | 0.158 |

c1ccc(CNc2nnnc3c2ccc2ccccc23)nc1:

| conformer | shape | ΔE (eV) |
| --- | --- | --- |
| 1 | C3-C4-C5-N6 178°; C4-C5-N6-C7 179°; C5-N6-C7-N8 2°; hydrogen bond N6-H···N21 2.09 Å | 0.000 |
| 2 | C3-C4-C5-N6 -112°; C4-C5-N6-C7 73°; C5-N6-C7-N8 15° | 0.050 |
| 3 | C3-C4-C5-N6 -120°; C4-C5-N6-C7 72°; C5-N6-C7-N8 16° | 0.053 |